Proton affinities, calculated (isolated molecules, 298.15 K, machine-learned potential, ±0.5 kcal/mol)

NC1COC([N+](=O)[O-])C1

ion formed: atom | proton affinity (kcal/mol)
[NH3+]C1COC([N+](=O)[O-])C1: N | 216.3
NC1C[OH+]C([N+](=O)[O-])C1: O | 190.9

CCC1CCC1N(C)C

CCC1CCC1[NH+](C)C: N | 232.6

FC1CCCC(Cl)O1

FC1CCCC(Cl)[OH+]1: O | 182.1

CCCNC(=O)CCN

CCCNC(=O)CC[NH3+]: N | 232.3
CCCNC(=[OH+])CCN: O | 231.3

CCC1CN(O)CCO1

CCC1C[NH+](O)CCO1: N | 215.1
CCC1CN(O)CC[OH+]1: O | 197.3

NN1CCOCC1

N[NH+]1CCOCC1: N | 219.9
[NH3+]N1CCOCC1: N | 212.5
NN1CC[OH+]CC1: O | 193.8

CC(Cl)P(C)C

CC(Cl)[PH+](C)C: P | 222.6

CN(CS)C(=O)CO

CN(CS)C(=[OH+])CO: O | 213.4

CC#CCN=CB(O)O

CC#CC[NH+]=CB(O)O: N | 221.9
CC#CCN=CB(O)[OH2+]: O | 179.0

C=CCOC=CC#CC

C=CC[OH+]C=CC#CC: O | 195.4

CCCNC(=O)CF

CCCNC(=[OH+])CF: O | 207.3

COCC(=O)CC(O)S

COCC(=[OH+])CC(O)S: O | 204.3
C[OH+]CC(=O)CC(O)S: O | 200.9
COCC(=O)CC(O)[SH2+]: S | 195.1